Conformers of CNC(=O)CN (computed, gas phase, atoms numbered as in the SMILES, hydrogens last, machine-learned potential, ±0.4 kJ/mol):

conformer	shape	ΔE (kJ/mol)
1	C1-N2-C3-O4 -1°; N2-C3-C5-N6 15°; C3-C5-N6-H13 -156°	0.00
2	C1-N2-C3-O4 4°; N2-C3-C5-N6 -180°; C3-C5-N6-H13 -56°	8.15
3	C1-N2-C3-O4 -2°; N2-C3-C5-N6 -2°; C3-C5-N6-H13 62°	12.87
4	C1-N2-C3-O4 -175°; N2-C3-C5-N6 -178°; C3-C5-N6-H13 -57°	17.06
5	C1-N2-C3-O4 -171°; N2-C3-C5-N6 -73°; C3-C5-N6-H13 -65°	25.64